Bonds broken and formed (calculated, isolated molecules, 298.15 K, bond dissociation enthalpies in kcal/mol, machine-learned potential, ±0.5 kcal/mol):

CC(N)C1CCC1 + OO (hydrogen peroxide) → CC(N)O + OC1CCC1 (hydroxycyclobutane)
Broken: C-C in CC(N)C1CCC1 84.0, O-O in OO (hydrogen peroxide) 50.1
Formed: C-O in CC(N)O 94.2, C-O in OC1CCC1 (hydroxycyclobutane) 97.7
ΔH = 134.1 - 191.9 = -57.8 kcal/mol

CC(C)(C)C1CN(C#N)CCO1 + Cl (hydrogen chloride) → CC(C)(CCl)C1CN(C#N)CCO1 + [H][H] (hydrogen)
Broken: C-H in CC(C)(C)C1CN(C#N)CCO1 101.8, Cl-H in Cl (hydrogen chloride) 103.0
Formed: C-Cl in CC(C)(CCl)C1CN(C#N)CCO1 85.6, H-H in [H][H] (hydrogen) 104.1
ΔH = 204.8 - 189.7 = 15.1 kcal/mol

NC(=O)NC(N)=S + BrBr (bromine) → NC(=O)NC(=S)NBr + Br (hydrogen bromide)
Broken: N-H in NC(=O)NC(N)=S 98.1, Br-Br in BrBr (bromine) 46.0
Formed: N-Br in NC(=O)NC(=S)NBr 39.6, H-Br in Br (hydrogen bromide) 87.2
ΔH = 144.1 - 126.8 = 17.3 kcal/mol